Conformers (computed, isolated molecules, atoms numbered as in the SMILES, hydrogens last, ±0.1 kcal/mol):

**O=COB(O)[C@@H]1CCN[C@H](/C=C\NO)C1**

conformer	shape	energy above the lowest (kcal/mol)
1	O1-C2-O3-B4 -180°; C2-O3-B4-O5 0°; O3-B4-O5-H17 180°; O3-B4-C6-C7 -51°; N9-C10-C11-C12 46°; B4 on C6 equatorial; C11 on C10 equatorial; hydrogen bond N13-H···N9 2.10 Å	0.00
2	O1-C2-O3-B4 16°; C2-O3-B4-O5 -157°; O3-B4-O5-H17 -177°; O3-B4-C6-C7 177°; N9-C10-C11-C12 44°; B4 on C6 equatorial; C11 on C10 equatorial; hydrogen bond O14-H···N9 1.82 Å	0.00
3	O1-C2-O3-B4 0°; C2-O3-B4-O5 1°; O3-B4-O5-H17 0°; O3-B4-C6-C7 -176°; N9-C10-C11-C12 155°; B4 on C6 equatorial; C11 on C10 equatorial; hydrogen bond O5-H···O1 1.90 Å	0.32
4	O1-C2-O3-B4 179°; C2-O3-B4-O5 0°; O3-B4-O5-H17 -180°; O3-B4-C6-C7 50°; N9-C10-C11-C12 47°; B4 on C6 equatorial; C11 on C10 equatorial; hydrogen bond N13-H···N9 2.11 Å	0.58
5	O1-C2-O3-B4 16°; C2-O3-B4-O5 -140°; O3-B4-O5-H17 -175°; O3-B4-C6-C7 23°; N9-C10-C11-C12 59°; B4 on C6 equatorial; C11 on C10 equatorial; hydrogen bond O14-H···N9 1.80 Å	1.26

**O=COB(O)N(O)c1nc(Br)cnc1F**

conformer	shape	energy above the lowest (kcal/mol)
1	O1-C2-O3-B4 -2°; C2-O3-B4-O5 -2°; O3-B4-O5-H17 4°; O3-B4-N6-O7 16°; B4-N6-O7-H18 127°; hydrogen bond O5-H···O1 1.92 Å; hydrogen bond O7-H···N9 2.07 Å	0.00
2	O1-C2-O3-B4 1°; C2-O3-B4-O5 -4°; O3-B4-O5-H17 2°; O3-B4-N6-O7 169°; B4-N6-O7-H18 -114°; hydrogen bond O5-H···O1 1.95 Å	0.39
3	O1-C2-O3-B4 -2°; C2-O3-B4-O5 -1°; O3-B4-O5-H17 3°; O3-B4-N6-O7 22°; B4-N6-O7-H18 -106°; hydrogen bond O5-H···O1 1.93 Å	2.46
4	O1-C2-O3-B4 175°; C2-O3-B4-O5 -5°; O3-B4-O5-H17 -174°; O3-B4-N6-O7 164°; B4-N6-O7-H18 124°; hydrogen bond O5-H···O7 2.23 Å	4.49
5	O1-C2-O3-B4 -166°; C2-O3-B4-O5 25°; O3-B4-O5-H17 19°; O3-B4-N6-O7 20°; B4-N6-O7-H18 132°; hydrogen bond O7-H···N9 2.06 Å	8.19

**O=COB(O)c1nc(Cl)ns1**

conformer	shape	energy above the lowest (kcal/mol)
1	O1-C2-O3-B4 1°; C2-O3-B4-O5 0°; O3-B4-O5-H13 0°; O3-B4-C6-N7 0°; hydrogen bond O5-H···O1 1.92 Å	0.00
2	O1-C2-O3-B4 0°; C2-O3-B4-O5 0°; O3-B4-O5-H13 0°; O3-B4-C6-N7 -179°; hydrogen bond O5-H···O1 1.94 Å	0.90
3	O1-C2-O3-B4 -179°; C2-O3-B4-O5 -1°; O3-B4-O5-H13 180°; O3-B4-C6-N7 -179°	1.34
4	O1-C2-O3-B4 -180°; C2-O3-B4-O5 180°; O3-B4-O5-H13 0°; O3-B4-C6-N7 -2°	3.20
5	O1-C2-O3-B4 175°; C2-O3-B4-O5 -5°; O3-B4-O5-H13 175°; O3-B4-C6-N7 -28°	7.87